Calculated electron affinities of radicals (gas phase, 298.15 K, ±2 kJ/mol)

| radical | anion | electron affinity (kJ/mol) |
| --- | --- | --- |
| COc1cc(C[NH])[nH]n1 | COc1cc(C[NH-])[nH]n1 | 139.4 |
| COC(=O)c1cccc(CC[O])c1 | COC(=O)c1cccc(CC[O-])c1 | 216.2 |
| NS(=O)(=O)C(=O)[C]1CCCCNC1 | NS(=O)(=O)C(=O)[C-]1CCCCNC1 | 243.9 |
| COC1=N[N]C(CN)=C1 | COc1cc(CN)[n-]n1 | 249.7 |
| [CH2]S(=O)(=O)CC(=O)C=C(O)C=C | C=CC(O)=CC(=O)CS([CH2-])(=O)=O | 253.5 |
| O=C[CH]C(=O)c1cccc(Br)c1 | O=C[CH-]C(=O)c1cccc(Br)c1 | 310.8 |
| C=CC([O])=CC(=O)CS(C)(=O)=O | C=CC([O-])=CC(=O)CS(C)(=O)=O | 334.4 |
| C=CC(O)=CC(=O)[CH]S(C)(=O)=O | C=CC(O)=CC(=O)[CH-]S(C)(=O)=O | 336.1 |
| [NH]S(=O)(=O)C(=O)C1CCCCNC1 | [NH-]S(=O)(=O)C(=O)C1CCCCNC1 | 357.4 |